Isomers, calculated (isolated molecules, 298.15 K):

**C8H6N2O2 (±0.9 kJ/mol)**

isomer: enthalpy above the lowest of these (kJ/mol)
N#Cn1cccc1/C=C\C(=O)O: 8.5
N#Cn1cccc1/C=C/C(=O)O: 0.0

**C9H15N (±0.8 kJ/mol)**

C#C/C(CC(C)(C)C)=N/C: 14.6
C#C/C(CC(C)(C)C)=N\C: 0.0

**C12H16O2 (±1 kJ/mol)**

C=C[C@@H](OC/C=C\CC)c1ccco1: 1.3
C=C[C@@H](OC/C=C/CC)c1ccco1: 0.0

**C8H9Br (±0.8 kJ/mol)**

CC#C/C=C/[C@@H]1C[C@@H]1Br: 5.4
CC#C/C=C/[C@@H]1C[C@H]1Br: 1.0
CC#C/C=C\[C@@H]1C[C@H]1Br: 0.0
CC#C/C=C\[C@@H]1C[C@@H]1Br: 5.5

**C8H14FN5O (±1 kJ/mol)**

NNC#C[C@@H]1NO[C@@H]2NC[C@@H](F)CN[C@H]12: 9.9
NNC#C[C@@H]1NO[C@@H]2NC[C@H](F)CN[C@@H]12: 27.2
NNC#C[C@@H]1NO[C@@H]2NC[C@H](F)CN[C@H]12: 0.0
NNC#C[C@@H]1NO[C@H]2NC[C@@H](F)CN[C@H]12: 30.0

**C4H10ClNO2 (±1.5 kJ/mol)**

NC[C@@H](O)[C@H](O)CCl: 8.4
CN(C)C(O)(O)CCl: 19.8
NCC[C@@H](O)[C@@H](O)Cl: 0.0

**C11H9N (±0.9 kJ/mol)**

N#C/C=C/C=C/c1ccccc1: 2.2
N#C/C=C\C=C\c1ccccc1: 0.0
N#C/C=C/C=C\c1ccccc1: 12.9
N#C/C=C\C=C/c1ccccc1: 11.9

**C9H15NO3 (±2 kJ/mol)**

N[C@@H]1C[C@@H]2CC[C@H]2C[C@H](C(=O)O)O1: 40.0
CC(C)(CCCO)c1nocc1O: 166.7
COC(=O)[C@@H]1CC[C@@H](C(C)=O)CN1: 0.0